Reaction thermochemistry, computed (isolated molecules, 298.15 K, from a machine-learned potential, ±2 kJ/mol)

reaction	ΔH (kJ/mol)	ΔG (kJ/mol)	log10 K
CC(CO)CCN + chlorine (ClCl) ⇌ NCCC(CO)CCl + hydrogen chloride (Cl)	-120.8	-118.4	20.7
CC(CO)CCN + chlorine (ClCl) ⇌ CC(CO)CC(N)Cl + hydrogen chloride (Cl)	-144.1	-142.3	24.9
CC(CO)CCN ⇌ C=C(C)CCN + water (O)	34.7	-16.4	2.9
CC(CO)CCN + methane (C) ⇌ CC(C)CO + ethylamine (CCN)	20.5	6.8	-1.2
CC(CO)CN(C)C ⇌ C=C(C)CN(C)C + water (O)	38.7	-11.3	2.0
CC(CO)CN(C)C + methane (C) ⇌ CCCN(C)C + ethanol (CCO)	33.0	20.1	-3.5
CC(CO)CN(C)C + chlorine (ClCl) ⇌ CN(C)CC(CO)CCl + hydrogen chloride (Cl)	-114.2	-112.4	19.7
CC(CO)CN(C)C + methane (C) ⇌ ethane (CC) + CN(C)CCCO	18.7	14.9	-2.6
CC(CO)P(=O)(O)O + chlorine (ClCl) ⇌ CC(Cl)(CO)P(=O)(O)O + hydrogen chloride (Cl)	-111.0	-109.9	19.2
CC(CO)P(=O)(O)O + chlorine (ClCl) ⇌ CC(C(O)Cl)P(=O)(O)O + hydrogen chloride (Cl)	-151.0	-145.6	25.5
CC(CO)P(=O)(O)O ⇌ CC(C=O)P(=O)(O)O + hydrogen ([H][H])	79.5	41.4	-7.2
CC(CO)P(=O)(O)O ⇌ C=C(C)P(=O)(O)O + water (O)	43.6	-6.8	1.2